# Computed isomers (isolated molecules, 298.15 K)

## C12H13N7O2S2 (±0.04 eV)

| isomer | enthalpy above the lowest of these (eV) |
| --- | --- |
| N[C@H](/C=N\c1nnsn1)S(=O)(=O)CCc1cccc2c[nH]nc12 | 0.000 |
| CN(/C=N/c1cnc2cnccc2n1)N[C@H]1CSS[C@@H]1[N+](=O)[O-] | 2.028 |

## C12H25ClN2 (±0.011 eV)

| isomer | enthalpy above the lowest of these (eV) |
| --- | --- |
| NC[C@H]1CCCC[C@H](CCCl)C[C@@H]1CN | 0.012 |
| NC[C@H]1CCCC[C@@H](CCCl)C[C@@H]1CN | 0.068 |
| NC[C@H]1CCCC[C@@H](CCCl)C[C@H]1CN | 0.000 |
| NC[C@H]1CCCC[C@H](CCCl)C[C@H]1CN | 0.046 |

## C11H13F4N5O2S2 (±0.015 eV)

| isomer | enthalpy above the lowest of these (eV) |
| --- | --- |
| NC(=O)c1ccc([C@](N)(F)[C@H]2S[C@@H](OC(F)(F)F)SC[C@@H]2N)nn1 | 0.085 |
| NC(=O)c1ccc([C@](N)(F)[C@H]2S[C@@H](OC(F)(F)F)SC[C@H]2N)nn1 | 0.185 |
| NC(=O)c1ccc([C@](N)(F)[C@H]2S[C@H](OC(F)(F)F)SC[C@H]2N)nn1 | 0.000 |
| NC(=O)c1ccc([C@](N)(F)[C@@H]2S[C@H](OC(F)(F)F)SC[C@H]2N)nn1 | 0.124 |

## C11H20N2 (±0.01 eV)

| isomer | enthalpy above the lowest of these (eV) |
| --- | --- |
| C1C[C@H]2CNCC[C@]23CCN[C@H]3C1 | 0.137 |
| C1C[C@H]2CNCC[C@@]23CCN[C@H]3C1 | 0.036 |
| C1C[C@H]2CNCC[C@@]23CCN[C@@H]3C1 | 0.895 |
| C1C[C@H]2CNCC[C@]23CCN[C@@H]3C1 | 0.000 |